Computed bond lengths and angles of CO[C@@H]1N[C@@H]1C(=O)OC/C=N/O (gas phase, atoms numbered as in the SMILES, hydrogens last)

bond,length (Å)
C1-O2,1.419
O2-C3,1.376
C3-N4,1.431
N4-C5,1.474
C5-C6,1.483
C6=O7,1.205
C6-O8,1.345
O8-C9,1.441
C9-C10,1.491
C10=N11,1.274
N11-O12,1.395
C5-C3,1.498

angle,value (degrees)
C1-O2-C3,111.7
O2-C3-N4,117.4
O2-C3-C5,119.6
N4-C3-C5,60.4
C3-N4-C5,62.1
N4-C5-C6,117.0
N4-C5-C3,57.5
C6-C5-C3,116.8
C5-C6-O7,125.1
C5-C6-O8,110.8
O7-C6-O8,124.0
C6-O8-C9,114.8
O8-C9-C10,111.0
C9-C10-N11,117.5